Proton affinities, calculated (isolated molecules, 298.15 K, ±0.02 eV)

C=CC(C#CC)NC=Cc1ccco1

ion formed	atom	proton affinity (eV)
C=CC(C#CC)[NH2+]C=Cc1ccco1	N	9.741

C=CC(C#N)NC=CC(C)C

ion formed	atom	proton affinity (eV)
C=CC(C#N)[NH2+]C=CC(C)C	N	9.061
C=CC(C#[NH+])NC=CC(C)C	N	8.343